# Computed binding of pairs of molecules (isolated molecules, best geometry found, against the relaxed molecules far apart, ±0.4 kJ/mol)

pair: binding energy (kJ/mol)
uracil (O=c1cc[nH]c(=O)[nH]1) with carbon disulfide (S=C=S): 15
CC[C@@H](O)OC with benzene (c1ccccc1): 15
C=CCC=S with methylamine (CN): 18
acetylene (C#C) with uracil (O=c1cc[nH]c(=O)[nH]1): 23

15
O=c1cc[nH]c(=O)[nH]1 and S=C=S, binding energy 15 kJ/mol
O 1.060 -1.427 -1.918
C 0.844 -0.869 -0.863
C 0.411 -1.510 0.368
C 0.217 -0.766 1.470
N 0.417 0.590 1.474
C 0.797 1.306 0.357
O 0.942 2.507 0.363
N 0.994 0.517 -0.754
H 0.259 -2.575 0.365
H -0.105 -1.190 2.409
H 0.249 1.140 2.298
H 1.274 1.005 -1.592
S -2.147 -0.416 -2.594
C -2.458 0.422 -1.328
S -2.753 1.267 -0.055

18
C=CCC=S and CN, binding energy 18 kJ/mol
C 0.567 -0.244 2.904
C 1.261 -0.544 1.808
C 0.966 -1.714 0.910
C 0.504 -1.208 -0.423
S 1.372 -1.259 -1.787
H 0.818 0.615 3.508
H -0.266 -0.855 3.226
H 2.089 0.087 1.504
H 0.174 -2.319 1.356
H 1.856 -2.328 0.776
H -0.479 -0.738 -0.442
C -1.076 1.968 -1.633
N -1.612 0.664 -2.017
H -0.181 1.821 -1.032
H -0.814 2.618 -2.473
H -1.805 2.488 -1.015
H -0.934 0.169 -2.585
H -2.441 0.779 -2.584